Bonds broken and formed (computed, gas phase, 298.15 K, bond dissociation enthalpies in kJ/mol, ±3 kJ/mol)

CC(=O)Oc1cccc(C=CCN(C)C)c1 + F -> CN(C)CC=Cc1cccc(F)c1 + CC(=O)O
Broken: C-O in CC(=O)Oc1cccc(C=CCN(C)C)c1 418, F-H in F 570
Formed: C-F in CN(C)CC=Cc1cccc(F)c1 529, O-H in CC(=O)O 457
ΔH = 988 - 986 = 2 kJ/mol